## Conformers (computed, isolated molecules, atoms numbered as in the SMILES, hydrogens last, machine-learned potential, ±0.4 kJ/mol)

### O[C@H](/C=C\CF)CF

conformer	shape	ΔE (kJ/mol)
1	H9-O1-C2-C3 173°; O1-C2-C3-C4 152°; C3-C4-C5-F6 -133°; O1-C2-C7-F8 -58°	0.00
2	H9-O1-C2-C3 173°; O1-C2-C3-C4 -20°; C3-C4-C5-F6 -166°; O1-C2-C7-F8 -60°	0.32
3	H9-O1-C2-C3 61°; O1-C2-C3-C4 56°; C3-C4-C5-F6 141°; O1-C2-C7-F8 64°	2.90
4	H9-O1-C2-C3 -63°; O1-C2-C3-C4 90°; C3-C4-C5-F6 -55°; O1-C2-C7-F8 -179°	4.05
5	H9-O1-C2-C3 72°; O1-C2-C3-C4 142°; C3-C4-C5-F6 25°; O1-C2-C7-F8 60°	4.66

### CC[C@H](C)[C@]1(C)O[C@@H]2CCCS[C@@]2(NC(C)=O)O1

conformer	shape	ΔE (kJ/mol)
1	C1-C2-C3-C4 -68°; C2-C3-C5-C6 63°; S12-C13-N14-C15 71°; C13-N14-C15-C16 170°; O7 on C8 equatorial; N14 on C13 axial; O18 on C13 equatorial	0.00
2	C1-C2-C3-C4 -145°; C2-C3-C5-C6 -164°; S12-C13-N14-C15 72°; C13-N14-C15-C16 -21°; O7 on C8 equatorial; N14 on C13 axial; O18 on C13 equatorial	3.70
3	C1-C2-C3-C4 -62°; C2-C3-C5-C6 -169°; S12-C13-N14-C15 68°; C13-N14-C15-C16 167°; O7 on C8 equatorial; N14 on C13 axial; O18 on C13 equatorial	7.02
4	C1-C2-C3-C4 -69°; C2-C3-C5-C6 65°; S12-C13-N14-C15 -55°; C13-N14-C15-C16 174°; O7 on C8 equatorial; N14 on C13 axial; O18 on C13 equatorial	11.08
5	C1-C2-C3-C4 -172°; C2-C3-C5-C6 60°; S12-C13-N14-C15 -158°; C13-N14-C15-C16 -170°; O7 on C8 equatorial; N14 on C13 axial; O18 on C13 equatorial	11.09

### CC[C@H](C)[C@@]1(C)O[C@H]2CCCS[C@@]2(NC(C)=O)O1

conformer	shape	ΔE (kJ/mol)
1	C1-C2-C3-C4 -55°; C2-C3-C5-C6 -53°; S12-C13-N14-C15 -64°; C13-N14-C15-C16 167°	0.00
2	C1-C2-C3-C4 65°; C2-C3-C5-C6 -47°; S12-C13-N14-C15 -67°; C13-N14-C15-C16 173°	1.74
3	C1-C2-C3-C4 40°; C2-C3-C5-C6 60°; S12-C13-N14-C15 -61°; C13-N14-C15-C16 171°; O7 on C8 axial; N14 on C13 axial; O18 on C13 equatorial	4.49
4	C1-C2-C3-C4 -69°; C2-C3-C5-C6 59°; S12-C13-N14-C15 167°; C13-N14-C15-C16 10°; O7 on C8 axial; N14 on C13 axial; O18 on C13 equatorial	7.85
5	C1-C2-C3-C4 65°; C2-C3-C5-C6 -50°; S12-C13-N14-C15 -173°; C13-N14-C15-C16 -172°	8.55

### N#Cc1cccc(C=O)c1CC[C@H]1C[C@H]2CCCCN[C@H]12

conformer	shape	ΔE (kJ/mol)
1	C6-C7-C8-O9 -174°; C7-C10-C11-C12 -86°; C10-C11-C12-C13 -179°; C11-C12-C13-C14 67°	0.00
2	C6-C7-C8-O9 -13°; C7-C10-C11-C12 -62°; C10-C11-C12-C13 -56°; C11-C12-C13-C14 -177°	0.64
3	C6-C7-C8-O9 -170°; C7-C10-C11-C12 -86°; C10-C11-C12-C13 175°; C11-C12-C13-C14 -167°	3.29
4	C6-C7-C8-O9 10°; C7-C10-C11-C12 71°; C10-C11-C12-C13 55°; C11-C12-C13-C14 169°	4.35
5	C6-C7-C8-O9 -3°; C7-C10-C11-C12 87°; C10-C11-C12-C13 -180°; C11-C12-C13-C14 69°	5.41

### N#Cc1cccc(C=O)c1CC[C@H]1C[C@@H]2CCCCN[C@@H]21

conformer	shape	ΔE (kJ/mol)
1	C6-C7-C8-O9 180°; C7-C10-C11-C12 -76°; C10-C11-C12-C13 -76°; C11-C12-C13-C14 -177°	0.00
2	C6-C7-C8-O9 -4°; C7-C10-C11-C12 -77°; C10-C11-C12-C13 -63°; C11-C12-C13-C14 78°	1.34
3	C6-C7-C8-O9 -11°; C7-C10-C11-C12 -65°; C10-C11-C12-C13 -65°; C11-C12-C13-C14 180°; hydrogen bond N20-H···N1 2.30 Å	3.45
4	C6-C7-C8-O9 -2°; C7-C10-C11-C12 86°; C10-C11-C12-C13 -179°; C11-C12-C13-C14 69°	3.95
5	C6-C7-C8-O9 2°; C7-C10-C11-C12 -85°; C10-C11-C12-C13 179°; C11-C12-C13-C14 -174°	5.55

### CC(=O)Nc1nnc([P@](CN)CF)o1

conformer	shape	ΔE (kJ/mol)
1	C1-C2-N4-C5 0°; C2-N4-C5-N6 0°; N7-C8-P9-C10 -18°; C8-P9-C10-N11 73°; P9-C10-N11-H21 164°	0.00
2	C1-C2-N4-C5 0°; C2-N4-C5-N6 2°; N7-C8-P9-C10 -21°; C8-P9-C10-N11 -175°; P9-C10-N11-H21 165°	0.05
3	C1-C2-N4-C5 -1°; C2-N4-C5-N6 1°; N7-C8-P9-C10 -22°; C8-P9-C10-N11 -155°; P9-C10-N11-H21 90°	2.44
4	C1-C2-N4-C5 5°; C2-N4-C5-N6 162°; N7-C8-P9-C10 -28°; C8-P9-C10-N11 72°; P9-C10-N11-H21 56°	4.30
5	C1-C2-N4-C5 3°; C2-N4-C5-N6 170°; N7-C8-P9-C10 -28°; C8-P9-C10-N11 -174°; P9-C10-N11-H21 -78°	6.32